## Conformers of Br[C@H]1CCC[C@H](c2ccccc2)N1, calculated (gas phase, atoms numbered as in the SMILES, hydrogens last, ±0.1 kcal/mol)

| conformer | shape | ΔE (kcal/mol) |
| --- | --- | --- |
| 1 | C5-C6-C7-C8 -73°; Br1 on C2 axial; C7 on C6 equatorial | 0.00 |
| 2 | C5-C6-C7-C8 -68° | 6.36 |
| 3 | C5-C6-C7-C8 -3°; Br1 on C2 axial; C7 on C6 equatorial | 7.83 |